**Bonds broken and formed, calculated (isolated molecules, 298.15 K, bond dissociation enthalpies in kJ/mol, ±3 kJ/mol)**

CC(C)(C)C1CCC(=O)C(C=O)C1 + BrBr → O=CBr + CC(C)(C)C1CCC(=O)C(Br)C1
Broken: C-C in CC(C)(C)C1CCC(=O)C(C=O)C1 306, Br-Br in BrBr 192
Formed: C-Br in O=CBr 283, C-Br in CC(C)(C)C1CCC(=O)C(Br)C1 256
ΔH = 498 - 539 = -41 kJ/mol